**Vibrations, computed (gas phase, harmonic)**

C[Si](C)(C)[C@@H]1C[C@@H]1[C@H]1CO1, C8H16OSi

Vibrational wavenumbers, cm⁻¹: 30, 55, 107, 130, 157, 161, 175, 193, 200, 212, 240, 262, 308, 328, 423, 545, 584, 660, 681, 700, 705, 767, 774, 782, 838, 861, 863, 870, 878, 892, 940, 977, 987, 1058, 1071, 1106, 1124, 1160, 1179, 1204, 1244, 1285, 1287, 1294, 1295, 1330, 1338, 1458, 1462, 1464, 1470, 1473, 1479, 1482, 1503, 1538, 3025, 3025, 3026, 3103, 3106, 3108, 3108, 3108, 3112, 3118, 3119, 3130, 3140, 3163, 3202, 3222
Zero-point energy: 582.6 kJ/mol
Entropy at 298.15 K (vibrations below 60 cm^-1 counted as 60): 470.0 J/(mol K)
Rotational constants (GHz): 1.746, 0.784, 0.677

C[Si](C)(C)[C@@H]1C[C@H]1[C@@H]1CO1, C8H16OSi

Vibrational wavenumbers, cm⁻¹: 23, 61, 92, 130, 146, 157, 165, 172, 189, 194, 224, 238, 309, 340, 452, 555, 614, 674, 684, 698, 703, 738, 765, 769, 856, 860, 861, 874, 885, 904, 932, 987, 1005, 1068, 1097, 1104, 1126, 1140, 1165, 1182, 1225, 1275, 1287, 1288, 1288, 1295, 1402, 1452, 1459, 1460, 1461, 1470, 1472, 1478, 1500, 1528, 3024, 3027, 3027, 3107, 3107, 3108, 3110, 3111, 3111, 3112, 3124, 3129, 3134, 3150, 3208, 3226
Zero-point energy: 581.9 kJ/mol
Entropy at 298.15 K (vibrations below 60 cm^-1 counted as 60): 475.5 J/(mol K)
Rotational constants (GHz): 1.929, 0.643, 0.603